Conformers (computed, gas phase, atoms numbered as in the SMILES, hydrogens last, ±0.4 kJ/mol)

COC/C=N\OC(=O)CCOC

conformer: shape, relative energy (kJ/mol)
1: C1-O2-C3-C4 -179°; O2-C3-C4-N5 -180°; C4-N5-O6-C7 179°; N5-O6-C7-O8 0°; O6-C7-C9-C10 -177°, 0.0
2: C1-O2-C3-C4 -76°; O2-C3-C4-N5 167°; C4-N5-O6-C7 -164°; N5-O6-C7-O8 6°; O6-C7-C9-C10 -135°, 2.1
3: C1-O2-C3-C4 75°; O2-C3-C4-N5 -163°; C4-N5-O6-C7 154°; N5-O6-C7-O8 -6°; O6-C7-C9-C10 124°, 2.5

CC(=O)BCC(C)C

1: C1-C2-B4-C5 86°; C2-B4-C5-C6 16°; B4-C5-C6-C7 74°, 0.0
2: C1-C2-B4-C5 91°; C2-B4-C5-C6 152°; B4-C5-C6-C7 -65°, 0.2
3: C1-C2-B4-C5 -90°; C2-B4-C5-C6 -143°; B4-C5-C6-C7 66°, 0.3
4: C1-C2-B4-C5 -96°; C2-B4-C5-C6 169°; B4-C5-C6-C7 -65°, 1.1
5: C1-C2-B4-C5 -179°; C2-B4-C5-C6 180°; B4-C5-C6-C7 -62°, 16.7

CN(c1ccncc1)[C@@H]1C[C@@H](CN[C@@H]2CS2)S[C@H]2NCN[C@H]21

1: C1-N2-C3-C4 -1°; C1-N2-C9-C10 54°; C10-C11-C12-N13 60°; C11-C12-N13-C14 144°; C12-N13-C14-C15 -86°; N2 on C9 equatorial; C12 on C11 axial; N19 on C18 axial; N21 on C22 equatorial, 0.0
2: C1-N2-C3-C4 180°; C1-N2-C9-C10 53°; C10-C11-C12-N13 -59°; C11-C12-N13-C14 160°; C12-N13-C14-C15 152°; N2 on C9 equatorial; C12 on C11 axial; N19 on C18 axial; N21 on C22 equatorial, 1.9
3: C1-N2-C3-C4 172°; C1-N2-C9-C10 39°; C10-C11-C12-N13 51°; C11-C12-N13-C14 -156°; C12-N13-C14-C15 152°, 6.2
4: C1-N2-C3-C4 -5°; C1-N2-C9-C10 72°; C10-C11-C12-N13 81°; C11-C12-N13-C14 -162°; C12-N13-C14-C15 -83°; N2 on C9 equatorial; C12 on C11 axial; N19 on C18 axial; N21 on C22 equatorial; hydrogen bond N19-H···N13 2.21 Å, 6.6
5: C1-N2-C3-C4 179°; C1-N2-C9-C10 55°; C10-C11-C12-N13 -173°; C11-C12-N13-C14 -179°; C12-N13-C14-C15 -90°; N2 on C9 equatorial; C12 on C11 axial; N19 on C18 axial; N21 on C22 equatorial, 13.5

CN(c1ccncc1)[C@@H]1C[C@@H](CN[C@H]2CS2)S[C@H]2NCN[C@H]21

1: C1-N2-C3-C4 -3°; C1-N2-C9-C10 73°; C10-C11-C12-N13 88°; C11-C12-N13-C14 -171°; C12-N13-C14-C15 -150°; N2 on C9 equatorial; C12 on C11 axial; N19 on C18 axial; N21 on C22 equatorial; hydrogen bond N19-H···N13 2.16 Å, 0.0
2: C1-N2-C3-C4 -176°; C1-N2-C9-C10 78°; C10-C11-C12-N13 -54°; C11-C12-N13-C14 -175°; C12-N13-C14-C15 -146°; N2 on C9 equatorial; C12 on C11 axial; N19 on C18 axial; N21 on C22 equatorial, 0.0
3: C1-N2-C3-C4 -169°; C1-N2-C9-C10 81°; C10-C11-C12-N13 60°; C11-C12-N13-C14 -172°; C12-N13-C14-C15 -152°, 3.6
4: C1-N2-C3-C4 -176°; C1-N2-C9-C10 92°; C10-C11-C12-N13 -68°; C11-C12-N13-C14 -175°; C12-N13-C14-C15 -151°, 13.5
5: C1-N2-C3-C4 -164°; C1-N2-C9-C10 78°; C10-C11-C12-N13 61°; C11-C12-N13-C14 -166°; C12-N13-C14-C15 95°, 15.2

N[C@@]12CCC[C@@H](O)[C@@]1(O[C@@H]1CC[C@H]3CC[C@@H]3N1)CCCCN2

1: H23-N1-C2-C3 -64°; C5-C6-O7-H32 -170°; C6-C8-O9-C10 65°; C8-O9-C10-C11 -137°; N1 on C2 axial; N22 on C2 equatorial; O7 on C6 axial; O9 on C8 axial; C18 on C8 equatorial; O9 on C10 equatorial; C14 on C13 equatorial; C15 on C16 equatorial; hydrogen bond N1-H···O7 2.13 Å, 0.0
2: H23-N1-C2-C3 -70°; C5-C6-O7-H32 -56°; C6-C8-O9-C10 66°; C8-O9-C10-C11 -139°; N1 on C2 axial; N22 on C2 equatorial; O7 on C6 axial; O9 on C8 axial; C18 on C8 equatorial; O9 on C10 equatorial; C14 on C13 equatorial; C15 on C16 equatorial; hydrogen bond N1-H···O7 2.07 Å, 0.5
3: H23-N1-C2-C3 172°; C5-C6-O7-H32 78°; C6-C8-O9-C10 172°; C8-O9-C10-C11 -126°; N1 on C2 axial; N22 on C2 equatorial; O7 on C6 axial; O9 on C8 axial; C18 on C8 equatorial; O9 on C10 equatorial; C14 on C13 equatorial; C15 on C16 equatorial; hydrogen bond O7-H···N1 1.93 Å; hydrogen bond N22-H···N17 2.15 Å, 0.8
4: H23-N1-C2-C3 161°; C5-C6-O7-H32 83°; C6-C8-O9-C10 71°; C8-O9-C10-C11 -112°; N1 on C2 axial; N22 on C2 equatorial; O7 on C6 axial; O9 on C8 axial; C18 on C8 equatorial; O9 on C10 equatorial; C14 on C13 equatorial; C15 on C16 equatorial; hydrogen bond O7-H···N1 1.95 Å, 3.9
5: H23-N1-C2-C3 46°; C5-C6-O7-H32 -58°; C6-C8-O9-C10 71°; C8-O9-C10-C11 -143°; N1 on C2 axial; N22 on C2 equatorial; O7 on C6 axial; O9 on C8 axial; C18 on C8 equatorial; O9 on C10 equatorial; C14 on C13 equatorial; C15 on C16 equatorial; hydrogen bond N1-H···O7 2.01 Å, 13.0

N[C@@]12CCC[C@@H](O)[C@@]1(O[C@H]1CC[C@H]3CC[C@@H]3N1)CCCCN2

1: H23-N1-C2-C3 48°; C5-C6-O7-H32 -57°; C6-C8-O9-C10 69°; C8-O9-C10-C11 144°; N1 on C2 axial; N22 on C2 equatorial; O7 on C6 axial; O9 on C8 axial; C18 on C8 equatorial; O9 on C10 axial; C14 on C13 equatorial; C15 on C16 equatorial; hydrogen bond N1-H···O7 2.09 Å, 0.0
2: H23-N1-C2-C3 169°; C5-C6-O7-H32 78°; C6-C8-O9-C10 66°; C8-O9-C10-C11 147°; hydrogen bond O7-H···N1 1.97 Å, 8.2
3: H23-N1-C2-C3 -73°; C5-C6-O7-H32 -56°; C6-C8-O9-C10 63°; C8-O9-C10-C11 145°; N1 on C2 axial; N22 on C2 equatorial; O7 on C6 axial; O9 on C8 axial; C18 on C8 equatorial; O9 on C10 axial; C14 on C13 equatorial; C15 on C16 equatorial; hydrogen bond N1-H···O7 2.14 Å, 19.9
4: H23-N1-C2-C3 53°; C5-C6-O7-H32 77°; C6-C8-O9-C10 83°; C8-O9-C10-C11 161°; hydrogen bond O7-H···N1 1.92 Å, 20.7
5: H23-N1-C2-C3 -65°; C5-C6-O7-H32 -155°; C6-C8-O9-C10 58°; C8-O9-C10-C11 120°; hydrogen bond N1-H···O7 2.17 Å, 25.7